## Calculated bond dissociation enthalpy by substituent (isolated molecules, 298.15 K, from a machine-learned potential, ±0.02 eV)

substituent	molecule	product	bond dissociation enthalpy (eV)
4-fluorophenyl	CSCCC(Br)c1ccc(F)cc1	CSCC[CH]c1ccc(F)cc1 + [Br]	2.635
2-thienyl	CSCCC(Br)c1cccs1	CSCC[CH]c1cccs1 + [Br]	2.468
methyl	CSCCC(C)Br	C[CH]CCSC + [Br]	3.126
H	CSCCCBr	[CH2]CCSC + [Br]	3.112
benzyl	CSCCC(Br)Cc1ccccc1	CSCC[CH]Cc1ccccc1 + [Br]	3.056

substituent	molecule	product	bond dissociation enthalpy (eV)
4-fluorophenyl	CC(C)CC(CO)c1ccc(F)cc1	CC(C)CC(C[O])c1ccc(F)cc1 + [H]	4.532
4-aminophenyl	CC(C)CC(CO)c1ccc(N)cc1	CC(C)CC(C[O])c1ccc(N)cc1 + [H]	4.564
hydroxy	CC(C)CC(O)CO	CC(C)CC(O)C[O] + [H]	4.565
2-hydroxyethyl	CC(C)CC(CO)CCO	CC(C)CC(C[O])CCO + [H]	4.627
ethynyl	C#CC(CO)CC(C)C	C#CC(C[O])CC(C)C + [H]	4.582

substituent	molecule	product	bond dissociation enthalpy (eV)
benzyl	CC(C)(CBr)Cc1ccccc1	[CH3] + C[C](CBr)Cc1ccccc1	3.617
nitro	CC(C)(CBr)[N+](=O)[O-]	[CH3] + C[C](CBr)[N+](=O)[O-]	3.637
tert-butyl	CC(C)(C)C(C)(C)CBr	C[C](CBr)C(C)(C)C + [CH3]	3.425
formyl	CC(C)(C=O)CBr	[CH3] + C[C](C=O)CBr	3.325
H	CC(C)CBr	[CH3] + C[CH]CBr	3.703